# Conformers, computed (isolated molecules, atoms numbered as in the SMILES, hydrogens last, ±0.1 kcal/mol)

## C=C(OC(F)(F)F)[C@H]1[C@@H](NO)[C@@H]1C(N)=O

conformer: shape | relative energy (kcal/mol)
1: C1-C2-O3-C4 0°; C2-O3-C4-F5 -61°; C1-C2-C8-C9 136°; C8-C9-N10-O11 143°; C9-N10-O11-H21 124° | 0.00
2: C1-C2-O3-C4 -88°; C2-O3-C4-F5 -173°; C1-C2-C8-C9 -112°; C8-C9-N10-O11 -95°; C9-N10-O11-H21 99° | 0.28
3: C1-C2-O3-C4 -19°; C2-O3-C4-F5 -173°; C1-C2-C8-C9 119°; C8-C9-N10-O11 160°; C9-N10-O11-H21 -125° | 0.46
4: C1-C2-O3-C4 91°; C2-O3-C4-F5 55°; C1-C2-C8-C9 98°; C8-C9-N10-O11 -92°; C9-N10-O11-H21 114° | 0.89
5: C1-C2-O3-C4 132°; C2-O3-C4-F5 -43°; C1-C2-C8-C9 46°; C8-C9-N10-O11 141°; C9-N10-O11-H21 123° | 1.27

## CCc1c[nH]nc1B(O)O

1: C1-C2-C3-C4 102°; N6-C7-B8-O9 0°; C7-B8-O9-H18 0°; C7-B8-O10-H19 -180° | 0.00
2: C1-C2-C3-C4 0°; N6-C7-B8-O9 -1°; C7-B8-O9-H18 0°; C7-B8-O10-H19 0° | 2.92
3: C1-C2-C3-C4 100°; N6-C7-B8-O9 -179°; C7-B8-O9-H18 -179°; C7-B8-O10-H19 -180° | 7.39

## O=CCOC(=O)c1cccc(C=O)c1

1: O1-C2-C3-O4 -1°; C2-C3-O4-C5 -75°; C3-O4-C5-O6 -6°; O4-C5-C7-C8 -5°; C10-C11-C12-O13 1° | 0.00
2: O1-C2-C3-O4 1°; C2-C3-O4-C5 -76°; C3-O4-C5-O6 -6°; O4-C5-C7-C8 175°; C10-C11-C12-O13 0° | 0.03
3: O1-C2-C3-O4 176°; C2-C3-O4-C5 -69°; C3-O4-C5-O6 2°; O4-C5-C7-C8 -179°; C10-C11-C12-O13 0° | 0.26
4: O1-C2-C3-O4 -1°; C2-C3-O4-C5 -75°; C3-O4-C5-O6 -7°; O4-C5-C7-C8 -7°; C10-C11-C12-O13 179° | 0.76
5: O1-C2-C3-O4 0°; C2-C3-O4-C5 179°; C3-O4-C5-O6 0°; O4-C5-C7-C8 1°; C10-C11-C12-O13 0° | 1.14

## C[C@H](CC(N)=O)[C@H]1SCS[C@]1(O)/C=C\c1ccccc1

1: C1-C2-C3-C4 71°; C2-C3-C4-N5 -147°; C3-C4-N5-H27 -5°; C1-C2-C7-S8 74°; S10-C11-O12-H32 -75° | 0.00
2: C1-C2-C3-C4 -65°; C2-C3-C4-N5 -96°; C3-C4-N5-H27 12°; C1-C2-C7-S8 -176°; S10-C11-O12-H32 -49° | 0.40
3: C1-C2-C3-C4 80°; C2-C3-C4-N5 79°; C3-C4-N5-H27 -170°; C1-C2-C7-S8 62°; S10-C11-O12-H32 -78° | 2.41
4: C1-C2-C3-C4 62°; C2-C3-C4-N5 70°; C3-C4-N5-H27 8°; C1-C2-C7-S8 -177°; S10-C11-O12-H32 -49° | 2.97

## C[C@H](CC(N)=O)[C@H]1SCS[C@@]1(O)/C=C\c1ccccc1

1: C1-C2-C3-C4 66°; C2-C3-C4-N5 69°; C3-C4-N5-H27 173°; C1-C2-C7-S8 74°; S10-C11-O12-H32 -64° | 0.00
2: C1-C2-C3-C4 147°; C2-C3-C4-N5 178°; C3-C4-N5-H27 -5°; C1-C2-C7-S8 54°; S10-C11-O12-H32 172°; hydrogen bond O12-H···O6 1.87 Å | 0.84
3: C1-C2-C3-C4 -59°; C2-C3-C4-N5 67°; C3-C4-N5-H27 -16°; C1-C2-C7-S8 78°; S10-C11-O12-H32 -68° | 2.02
4: C1-C2-C3-C4 -51°; C2-C3-C4-N5 -122°; C3-C4-N5-H27 173°; C1-C2-C7-S8 62°; S10-C11-O12-H32 59° | 2.61
5: C1-C2-C3-C4 68°; C2-C3-C4-N5 80°; C3-C4-N5-H27 177°; C1-C2-C7-S8 -160°; S10-C11-O12-H32 -67° | 2.94

## C[C@H](CC(N)=O)[C@@H]1SCS[C@]1(O)/C=C/c1ccccc1

1: C1-C2-C3-C4 -63°; C2-C3-C4-N5 112°; C3-C4-N5-H27 1°; C1-C2-C7-S8 -59°; S10-C11-O12-H32 95°; hydrogen bond O12-H···O6 1.85 Å | 0.00
2: C1-C2-C3-C4 82°; C2-C3-C4-N5 -132°; C3-C4-N5-H27 -5°; C1-C2-C7-S8 -30°; S10-C11-O12-H32 62° | 0.80
3: C1-C2-C3-C4 -62°; C2-C3-C4-N5 111°; C3-C4-N5-H27 1°; C1-C2-C7-S8 -60°; S10-C11-O12-H32 91°; hydrogen bond O12-H···O6 1.82 Å | 2.54
4: C1-C2-C3-C4 150°; C2-C3-C4-N5 -69°; C3-C4-N5-H27 8°; C1-C2-C7-S8 -58°; S10-C11-O12-H32 -163°; hydrogen bond O12-H···O6 1.78 Å | 2.91
5: C1-C2-C3-C4 66°; C2-C3-C4-N5 -144°; C3-C4-N5-H27 -174°; C1-C2-C7-S8 61°; S10-C11-O12-H32 -52° | 3.00